# Computed bonds broken and formed (isolated molecules, 298.15 K, bond dissociation enthalpies in kcal/mol, from a machine-learned potential, ±0.5 kcal/mol)

CCCC(C=O)CC=O + hydrogen, [H][H] -> formaldehyde, C=O + CCCCCC=O: ΔH -0.5 kcal/mol
  broken: C-C in CCCC(C=O)CC=O 82.7, H-H in hydrogen, [H][H] 104.1
  formed: C-H in formaldehyde, C=O 88.1, C-H in CCCCCC=O 99.2

SCN=CCCl + methane, C -> methanethiol, CS + CN=CCCl: ΔH 3.5 kcal/mol
  broken: S-C in SCN=CCCl 61.9, C-H in methane, C 104.7
  formed: S-C in methanethiol, CS 74.4, C-H in CN=CCCl 88.7